## Isomers of C12H16ClFN4O5S (computed, gas phase, 298.15 K, ±0.3 kcal/mol)

isomer: enthalpy above the lowest of these (kcal/mol)
CC(=O)N(/C=N/O)[C@]1(F)OCN[C@@]1(C#C[C@H]1CC[C@@H]1Cl)S(N)(=O)=O: 0.0
CC(=O)N(/C=N/O)[C@]1(F)OCN[C@]1(C#C[C@@H]1CC[C@H]1Cl)S(N)(=O)=O: 5.0
CC(=O)N(/C=N/O)[C@]1(F)OCN[C@@]1(C#C[C@H]1CC[C@H]1Cl)S(N)(=O)=O: 6.2
CC(=O)N(/C=N/O)[C@]1(F)OCN[C@]1(C#C[C@H]1CC[C@H]1Cl)S(N)(=O)=O: 6.8